Calculated positions (Å), relaxed positions (Å), forces (meV/Å, ±9) and work on the way back, half of force times distance (meV), a distorted molecule. Atoms in the order of the SMILES, hydrogens last

CS(=O)(=O)c1cc(-c2ccc([N+](=O)[O-])cc2)no1

atom x y z x0 y0 z0 Fx Fy Fz work
C1 -3.214 -2.240 3.124 -3.214 -2.240 3.124 -23 -8 44 0
S2 -1.673 -1.523 3.576 -1.673 -1.523 3.576 -250 157 100 0
O3 -0.686 -2.550 3.692 -0.686 -2.550 3.692 45 58 -103 0
O4 -1.898 -0.588 4.628 -1.898 -0.588 4.628 12 -43 -5 0
C5 -1.231 -0.623 2.125 -1.231 -0.623 2.125 -764 965 -424 0
C6 -0.152 -0.744 1.321 -0.152 -0.744 1.321 -444 1761 -1587 0
C7 -0.354 0.288 0.357 -0.354 0.288 0.357 -1987 2079 -671 0
C8 0.497 0.653 -0.782 0.497 0.653 -0.782 -487 -40 475 0
C9 0.070 1.616 -1.701 0.070 1.616 -1.701 63 12 -60 0
C10 0.872 1.959 -2.777 0.872 1.959 -2.777 -30 0 23 0
C11 2.099 1.326 -2.920 2.099 1.326 -2.920 11 32 -46 0
N12 2.951 1.680 -4.063 2.951 1.680 -4.063 -16 -11 0 0
O13 4.025 1.106 -4.166 4.025 1.106 -4.166 -8 15 2 0
O14 2.530 2.523 -4.841 2.530 2.523 -4.841 9 1 7 0
C15 2.550 0.371 -2.026 2.550 0.371 -2.026 -21 -45 80 0
C16 1.738 0.038 -0.951 1.738 0.038 -0.951 159 -22 -103 0
N17 -1.806 1.139 0.657 -1.472 0.943 0.588 6813 -4625 -725 1616
O18 -2.035 0.371 1.718 -2.035 0.371 1.718 -3127 -351 3123 0
H19 -3.549 -2.794 4.000 -3.549 -2.794 4.000 1 -1 -15 0
H20 -3.063 -2.906 2.281 -3.063 -2.906 2.281 1 -10 -9 0
H21 -3.914 -1.442 2.891 -3.914 -1.442 2.891 18 -4 1 0
H22 0.641 -1.462 1.412 0.641 -1.462 1.412 49 57 -91 0
H23 -0.891 2.089 -1.567 -0.891 2.089 -1.567 -33 17 10 0
H24 0.567 2.698 -3.500 0.567 2.698 -3.500 -8 11 -15 0
H25 3.513 -0.090 -2.174 3.513 -0.090 -2.174 -1 -5 -5 0
H26 2.079 -0.702 -0.241 2.079 -0.702 -0.241 20 2 -3 0

Sum of the work: 1616 meV. Energy above the relaxed shape: 2265 meV